# Computed reaction enthalpies from bond strengths (isolated molecules, 298.15 K, bond dissociation enthalpies in kcal/mol, ±0.5 kcal/mol)

CCCC=NCN(C)C + Cl -> CC(Cl)CC=NCN(C)C + [H][H]
Broken: C-H in CCCC=NCN(C)C 98.9, Cl-H in Cl 103.0
Formed: C-Cl in CC(Cl)CC=NCN(C)C 85.6, H-H in [H][H] 104.1
ΔH = 201.9 - 189.7 = 12.2 kcal/mol

CCc1cccc([N+](=O)[O-])n1 + BrBr -> CCBr + O=[N+]([O-])c1cccc(Br)n1
Broken: C-C in CCc1cccc([N+](=O)[O-])n1 101.3, Br-Br in BrBr 46.0
Formed: C-Br in CCBr 70.9, C-Br in O=[N+]([O-])c1cccc(Br)n1 77.6
ΔH = 147.3 - 148.5 = -1.2 kcal/mol

CCC(N)C(=O)NCOC + CCl -> C + COCNC(=O)C(N)C(C)Cl
Broken: H-C in CCC(N)C(=O)NCOC 99.7, C-Cl in CCl 83.6
Formed: H-C in C 104.7, C-Cl in COCNC(=O)C(N)C(C)Cl 87.0
ΔH = 183.3 - 191.7 = -8.4 kcal/mol